## Conformers (calculated, gas phase, atoms numbered as in the SMILES, hydrogens last, from a machine-learned potential, ±0.1 kcal/mol)

### COc1ccc([C@@H]2C=C[C@@H]([N+](=O)[O-])C=C2)cc1

| conformer | shape | relative energy (kcal/mol) |
| --- | --- | --- |
| 1 | C1-O2-C3-C4 0°; C5-C6-C7-C8 -117°; C9-C10-N11-O12 -69° | 0.00 |
| 2 | C1-O2-C3-C4 -1°; C5-C6-C7-C8 64°; C9-C10-N11-O12 -164° | 0.12 |

### C[C@H](Sc1conn1)n1cccc1NN

| conformer | shape | relative energy (kcal/mol) |
| --- | --- | --- |
| 1 | C1-C2-S3-C4 -161°; C2-S3-C4-C5 94°; C1-C2-N9-C10 49°; C12-C13-N14-N15 7°; C13-N14-N15-H25 -156°; hydrogen bond N14-H···N8 2.30 Å | 0.00 |
| 2 | C1-C2-S3-C4 -68°; C2-S3-C4-C5 -87°; C1-C2-N9-C10 32°; C12-C13-N14-N15 -110°; C13-N14-N15-H25 -165° | 0.70 |
| 3 | C1-C2-S3-C4 175°; C2-S3-C4-C5 -10°; C1-C2-N9-C10 69°; C12-C13-N14-N15 -110°; C13-N14-N15-H25 -165° | 1.24 |
| 4 | C1-C2-S3-C4 73°; C2-S3-C4-C5 102°; C1-C2-N9-C10 58°; C12-C13-N14-N15 -106°; C13-N14-N15-H25 -166° | 3.07 |
| 5 | C1-C2-S3-C4 67°; C2-S3-C4-C5 -124°; C1-C2-N9-C10 58°; C12-C13-N14-N15 -108°; C13-N14-N15-H25 -163° | 3.08 |

### COC(=O)c1cccnc1C=O

| conformer | shape | relative energy (kcal/mol) |
| --- | --- | --- |
| 1 | C1-O2-C3-O4 9°; O2-C3-C5-C6 -118°; N9-C10-C11-O12 -163° | 0.00 |
| 2 | C1-O2-C3-O4 -1°; O2-C3-C5-C6 -15°; N9-C10-C11-O12 -44° | 2.65 |
| 3 | C1-O2-C3-O4 -1°; O2-C3-C5-C6 164°; N9-C10-C11-O12 -48° | 3.01 |
| 4 | C1-O2-C3-O4 174°; O2-C3-C5-C6 -93°; N9-C10-C11-O12 171° | 6.70 |

### C#Cc1cccc(NCC2CC2)c1

| conformer | shape | relative energy (kcal/mol) |
| --- | --- | --- |
| 1 | C6-C7-N8-C9 163°; C7-N8-C9-C10 -174°; N8-C9-C10-C11 81° | 0.00 |
| 2 | C6-C7-N8-C9 19°; C7-N8-C9-C10 173°; N8-C9-C10-C11 -82° | 0.11 |
| 3 | C6-C7-N8-C9 158°; C7-N8-C9-C10 -65°; N8-C9-C10-C11 -83° | 0.64 |
| 4 | C6-C7-N8-C9 -165°; C7-N8-C9-C10 169°; N8-C9-C10-C11 148° | 0.74 |
| 5 | C6-C7-N8-C9 -25°; C7-N8-C9-C10 -65°; N8-C9-C10-C11 -83° | 0.77 |

### CC(C)/C(=N\O)c1cccc(N)n1

| conformer | shape | relative energy (kcal/mol) |
| --- | --- | --- |
| 1 | C1-C2-C4-N5 -92°; C4-N5-O6-H21 180°; C2-C4-C7-C8 145°; C10-C11-N12-H25 -164° | 0.00 |
| 2 | C1-C2-C4-N5 -62°; C4-N5-O6-H21 -178°; C2-C4-C7-C8 -156°; C10-C11-N12-H25 -163° | 0.36 |
| 3 | C1-C2-C4-N5 -65°; C4-N5-O6-H21 178°; C2-C4-C7-C8 155°; C10-C11-N12-H25 -29° | 0.46 |
| 4 | C1-C2-C4-N5 152°; C4-N5-O6-H21 -177°; C2-C4-C7-C8 -123°; C10-C11-N12-H25 -29° | 2.02 |